## Calculated reaction enthalpies from bond strengths (isolated molecules, 298.15 K, bond dissociation enthalpies in kcal/mol, machine-learned potential, ±0.5 kcal/mol)

C=CCOCC=CBr + OO → OC=CBr + C=CCOCO: ΔH -61.4 kcal/mol
  broken: C-C in C=CCOCC=CBr 96.8, O-O in OO 50.1
  formed: C-O in OC=CBr 110.4, C-O in C=CCOCO 97.9

C=CCOCC=CCC + S → CCC=CS + C=CCOC: ΔH 5.4 kcal/mol
  broken: C-C in C=CCOCC=CCC 97.8, S-H in S 90.9
  formed: C-S in CCC=CS 87.0, C-H in C=CCOC 96.3